A relaxed molecule: calculated positions (Å); atoms in the order of the SMILES, hydrogens last

# CO/C(CCC(C)=O)=N\CN

25
CO/C(CCC(C)=O)=N\CN
C 2.71 1.74 -0.58
O 2.08 0.87 0.35
C 0.76 0.58 0.21
C -0.04 1.33 -0.83
C -1.47 0.84 -0.88
C -1.54 -0.59 -1.41
C -2.64 -1.44 -0.87
O -0.75 -0.98 -2.24
N 0.21 -0.29 0.95
C 1.06 -0.98 1.92
N 0.35 -2.00 2.66
H 2.25 2.73 -0.57
H 2.68 1.33 -1.59
H 3.74 1.82 -0.25
H -0.01 2.40 -0.60
H 0.43 1.19 -1.80
H -1.94 0.89 0.09
H -2.05 1.46 -1.57
H -2.44 -1.62 0.19
H -3.60 -0.92 -0.94
H -2.69 -2.39 -1.41
H 1.47 -0.26 2.62
H 1.90 -1.44 1.41
H -0.02 -2.69 2.02
H -0.44 -1.59 3.13

Bonds of each atom but hydrogen, with their lengths:
C1: O2 1.42, H12 1.09, H13 1.09, H14 1.08
O2: C1 1.42, C3 1.36
C3: O2 1.36, C4 1.51, N9 1.27
C4: C3 1.51, C5 1.51, H15 1.09, H16 1.09
C5: C4 1.51, C6 1.53, H17 1.08, H18 1.09
C6: C5 1.53, C7 1.49, O8 1.21
C7: C6 1.49, H19 1.09, H20 1.09, H21 1.09
O8: C6 1.21
N9: C3 1.27, C10 1.46
C10: N9 1.46, N11 1.45, H22 1.08, H23 1.09
N11: C10 1.45, H24 1.01, H25 1.01

Double bonds: C3=N9, C6=O8